Calculated deprotonation enthalpies (gas phase, 298.15 K, ±0.6 kcal/mol)

COc1cccc(S(=O)(=O)NCCl)c1

ion formed: atom | deprotonation enthalpy (kcal/mol)
COc1cccc(S(=O)(=O)[N-]CCl)c1: N | 330.8

COc1cccc(S(=O)(=O)NCN(C)C)c1

COc1cccc(S(=O)(=O)[N-]CN(C)C)c1: N | 340.4